Calculated enthalpies of homolysis (gas phase, 298.15 K, some bonds left out, ±0.6 kcal/mol)

C=CCC(=O)c1cccc(N)c1

| bond | radicals formed | enthalpy of homolysis (kcal/mol) |
| --- | --- | --- |
| C-C | [CH2]C=C (allyl radical) + Nc1cccc([C]=O)c1 | 69.0 |
| C-H | C=C[CH]C(=O)c1cccc(N)c1 + [H] (hydrogen atom) | 80.7 |
| N-H | C=CCC(=O)c1cccc([NH])c1 + [H] (hydrogen atom) | 91.7 |
| C-C | [CH]=C (vinyl radical) + [CH2]C(=O)c1cccc(N)c1 | 94.4 |
| C-C | C=CC[C]=O + Nc1c[c]ccc1 | 98.1 |
| C-N | C=CCC(=O)c1c[c]ccc1 + [NH2] (amino radical) | 104.7 |
| C-H | C=[C]CC(=O)c1cccc(N)c1 + [H] (hydrogen atom) | 108.0 |
| C-H | [CH]=CCC(=O)c1cccc(N)c1 + [H] (hydrogen atom) | 111.0 |
| C-H | C=CCC(=O)c1c[c]cc(N)c1 + [H] (hydrogen atom) | 112.7 |
| C-H | C=CCC(=O)c1[c]ccc(N)c1 + [H] (hydrogen atom) | 112.7 |
| C-H | C=CCC(=O)c1[c]c(N)ccc1 + [H] (hydrogen atom) | 112.8 |
| C-H | C=CCC(=O)c1cc[c]c(N)c1 + [H] (hydrogen atom) | 113.3 |

c1coc(OCC2CCCOC2)c1

| bond | radicals formed | enthalpy of homolysis (kcal/mol) |
| --- | --- | --- |
| C-O | [O]c1ccco1 + [CH2]C1CCCOC1 | 43.5 |
| C-C | [CH2]Oc1ccco1 + [CH]1CCCOC1 | 85.8 |
| C-H | [CH]1OCCCC1COc1ccco1 + [H] (hydrogen atom) | 92.5 |
| C-H | [CH](Oc1ccco1)C1CCCOC1 + [H] (hydrogen atom) | 93.3 |
| C-H | c1coc(OC[C]2CCCOC2)c1 + [H] (hydrogen atom) | 94.9 |
| C-H | [CH]1CCOCC1COc1ccco1 + [H] (hydrogen atom) | 95.0 |
| C-H | [CH]1COCC(COc2ccco2)C1 + [H] (hydrogen atom) | 96.2 |
| C-O | [c]1ccco1 + [O]CC1CCCOC1 | 105.0 |
| C-H | [c]1ccc(OCC2CCCOC2)o1 + [H] (hydrogen atom) | 116.5 |
| C-H | [c]1coc(OCC2CCCOC2)c1 + [H] (hydrogen atom) | 116.5 |
| C-H | [c]1ccoc1OCC1CCCOC1 + [H] (hydrogen atom) | 116.8 |

C=C(C)C(=O)C(=O)C(C)(C)C

| bond | radicals formed | enthalpy of homolysis (kcal/mol) |
| --- | --- | --- |
| C-C | C=C(C)[C]=O + CC(C)(C)[C]=O | 70.5 |
| C-C | C=C(C)C(=O)C(=O)[C](C)C + [CH3] (methyl radical) | 76.2 |
| C-C | C=C(C)C(=O)[C]=O + C[C](C)C (tert-butyl radical) | 77.7 |
| C-H | [CH2]C(=C)C(=O)C(=O)C(C)(C)C + [H] (hydrogen atom) | 90.2 |
| C-C | C=[C]C + CC(C)(C)C(=O)[C]=O | 90.8 |
| C-C | C=[C]C(=O)C(=O)C(C)(C)C + [CH3] (methyl radical) | 98.8 |
| C-H | [CH2]C(C)(C)C(=O)C(=O)C(=C)C + [H] (hydrogen atom) | 101.2 |
| C-H | [CH]=C(C)C(=O)C(=O)C(C)(C)C + [H] (hydrogen atom) | 111.3 |

C=COC(C=Cc1ccc(F)cc1)C(=C)C

| bond | radicals formed | enthalpy of homolysis (kcal/mol) |
| --- | --- | --- |
| C-O | C=C[O] + C=C(C)[CH]C=Cc1ccc(F)cc1 | 41.9 |
| C-H | C=CO[C](C=Cc1ccc(F)cc1)C(=C)C + [H] (hydrogen atom) | 74.6 |
| C-C | C=CO[CH]C=Cc1ccc(F)cc1 + C=[C]C | 78.1 |
| C-C | C=CO[CH]C(=C)C + [CH]=Cc1ccc(F)cc1 | 86.5 |
| C-H | [CH2]C(=C)C(C=Cc1ccc(F)cc1)OC=C + [H] (hydrogen atom) | 89.3 |
| C-O | [CH]=C (vinyl radical) + C=C(C)C([O])C=Cc1ccc(F)cc1 | 101.8 |
| C-C | C=[C]C(C=Cc1ccc(F)cc1)OC=C + [CH3] (methyl radical) | 102.1 |
| C-H | C=COC(C=[C]c1ccc(F)cc1)C(=C)C + [H] (hydrogen atom) | 104.6 |
| C-H | C=COC([C]=Cc1ccc(F)cc1)C(=C)C + [H] (hydrogen atom) | 109.8 |
| C-H | C=[C]OC(C=Cc1ccc(F)cc1)C(=C)C + [H] (hydrogen atom) | 110.1 |
| C-H | [CH]=C(C)C(C=Cc1ccc(F)cc1)OC=C + [H] (hydrogen atom) | 111.9 |
| C-H | C=COC(C=Cc1[c]cc(F)cc1)C(=C)C + [H] (hydrogen atom) | 112.3 |
| C-H | [CH]=COC(C=Cc1ccc(F)cc1)C(=C)C + [H] (hydrogen atom) | 112.7 |
| C-H | C=COC(C=Cc1c[c]c(F)cc1)C(=C)C + [H] (hydrogen atom) | 115.0 |
| C-C | [CH]=CC(OC=C)C(=C)C + Fc1cc[c]cc1 | 118.1 |
| C-F | C=COC(C=Cc1cc[c]cc1)C(=C)C + [F] (fluorine atom) | 126.7 |